**Calculated conformers (gas phase, atoms numbered as in the SMILES, hydrogens last, machine-learned potential, ±0.1 kcal/mol)**

O=CC1=C[C@@H]1Cc1ccccc1:

conformer  shape                                                 energy above the lowest (kcal/mol)
1          O1-C2-C3-C4 169°; C4-C5-C6-C7 -30°; C5-C6-C7-C8 92°   0.00
2          O1-C2-C3-C4 174°; C4-C5-C6-C7 -161°; C5-C6-C7-C8 57°  0.87
3          O1-C2-C3-C4 -180°; C4-C5-C6-C7 86°; C5-C6-C7-C8 88°   1.26
4          O1-C2-C3-C4 3°; C4-C5-C6-C7 -138°; C5-C6-C7-C8 90°    2.22
5          O1-C2-C3-C4 4°; C4-C5-C6-C7 85°; C5-C6-C7-C8 90°      2.74

CC(=O)CC/C=C/c1ccc(C(F)(F)F)cc1:

conformer  shape                                                                                          energy above the lowest (kcal/mol)
1          C1-C2-C4-C5 -173°; C2-C4-C5-C6 68°; C4-C5-C6-C7 114°; C6-C7-C8-C9 9°; C10-C11-C12-F13 -23°     0.00
2          C1-C2-C4-C5 158°; C2-C4-C5-C6 -73°; C4-C5-C6-C7 106°; C6-C7-C8-C9 167°; C10-C11-C12-F13 -38°   0.30
3          C1-C2-C4-C5 -162°; C2-C4-C5-C6 74°; C4-C5-C6-C7 -107°; C6-C7-C8-C9 167°; C10-C11-C12-F13 -32°  0.45
4          C1-C2-C4-C5 163°; C2-C4-C5-C6 -74°; C4-C5-C6-C7 108°; C6-C7-C8-C9 15°; C10-C11-C12-F13 -139°   0.51
5          C1-C2-C4-C5 177°; C2-C4-C5-C6 178°; C4-C5-C6-C7 119°; C6-C7-C8-C9 12°; C10-C11-C12-F13 32°     0.52

B(CC1CC1)Oc1ccccc1:

conformer  shape                                                                      energy above the lowest (kcal/mol)
1          O6-B1-C2-C3 122°; B1-C2-C3-C4 80°; C2-B1-O6-C7 -178°; B1-O6-C7-C8 50°      0.00
2          O6-B1-C2-C3 -137°; B1-C2-C3-C4 -83°; C2-B1-O6-C7 -178°; B1-O6-C7-C8 -132°  0.01
3          O6-B1-C2-C3 120°; B1-C2-C3-C4 -86°; C2-B1-O6-C7 1°; B1-O6-C7-C8 -95°       0.32
4          O6-B1-C2-C3 111°; B1-C2-C3-C4 -90°; C2-B1-O6-C7 1°; B1-O6-C7-C8 -96°       0.34
5          O6-B1-C2-C3 154°; B1-C2-C3-C4 153°; C2-B1-O6-C7 1°; B1-O6-C7-C8 -105°      0.70

CC(=O)Oc1ccc(OC(C)=O)s1:

conformer  shape                                                                        energy above the lowest (kcal/mol)
1          C1-C2-O4-C5 179°; C2-O4-C5-C6 20°; C7-C8-O9-C10 -179°; C8-O9-C10-C11 180°    0.00
2          C1-C2-O4-C5 -180°; C2-O4-C5-C6 -13°; C7-C8-O9-C10 -99°; C8-O9-C10-C11 -180°  1.38
3          C1-C2-O4-C5 -180°; C2-O4-C5-C6 -1°; C7-C8-O9-C10 -1°; C8-O9-C10-C11 180°     1.62
4          C1-C2-O4-C5 -179°; C2-O4-C5-C6 -15°; C7-C8-O9-C10 -27°; C8-O9-C10-C11 -178°  1.68
5          C1-C2-O4-C5 179°; C2-O4-C5-C6 23°; C7-C8-O9-C10 99°; C8-O9-C10-C11 -179°     1.78

O=C(Nc1ccccc1NCC1CCCC1)c1ncn[nH]1:

conformer  shape                                                                                                                             energy above the lowest (kcal/mol)
1          O1-C2-N3-C4 -4°; C2-N3-C4-C5 -134°; C8-C9-N10-C11 6°; C9-N10-C11-C12 178°; N10-C11-C12-C13 -66°; hydrogen bond N10-H···O1 1.89 Å  0.00
2          O1-C2-N3-C4 5°; C2-N3-C4-C5 134°; C8-C9-N10-C11 -9°; C9-N10-C11-C12 -176°; N10-C11-C12-C13 177°; hydrogen bond N10-H···O1 1.90 Å  0.50
3          O1-C2-N3-C4 0°; C2-N3-C4-C5 -11°; C8-C9-N10-C11 99°; C9-N10-C11-C12 172°; N10-C11-C12-C13 179°                                    0.81
4          O1-C2-N3-C4 -1°; C2-N3-C4-C5 -12°; C8-C9-N10-C11 98°; C9-N10-C11-C12 -179°; N10-C11-C12-C13 -180°                                 0.86
5          O1-C2-N3-C4 -2°; C2-N3-C4-C5 -18°; C8-C9-N10-C11 2°; C9-N10-C11-C12 178°; N10-C11-C12-C13 61°                                     1.06

CC(=O)NC1=CCC[C@@H]1CCl:

conformer  shape                                                   energy above the lowest (kcal/mol)
1          C1-C2-N4-C5 175°; C2-N4-C5-C6 0°; C8-C9-C10-Cl11 175°   0.00
2          C1-C2-N4-C5 -175°; C2-N4-C5-C6 1°; C8-C9-C10-Cl11 73°   0.78
3          C1-C2-N4-C5 179°; C2-N4-C5-C6 -4°; C8-C9-C10-Cl11 -66°  1.58
4          C1-C2-N4-C5 177°; C2-N4-C5-C6 3°; C8-C9-C10-Cl11 64°    1.74
5          C1-C2-N4-C5 5°; C2-N4-C5-C6 17°; C8-C9-C10-Cl11 72°     2.94